## Calculated conformers of O=C(CCC(=O)C(F)F)C(F)F (isolated molecules, atoms numbered as in the SMILES, hydrogens last, machine-learned potential, ±0.4 kJ/mol)

{"conformer": "1", "shape": "O1-C2-C3-C4 7°; C2-C3-C4-C5 68°; C3-C4-C5-O6 7°; C4-C5-C7-F8 -62°; O1-C2-C10-F11 -127°", "relative_energy_kj_per_mol": 0.0}
{"conformer": "2", "shape": "O1-C2-C3-C4 -26°; C2-C3-C4-C5 -65°; C3-C4-C5-O6 0°; C4-C5-C7-F8 -52°; O1-C2-C10-F11 -21°", "relative_energy_kj_per_mol": 3.5}
{"conformer": "3", "shape": "O1-C2-C3-C4 0°; C2-C3-C4-C5 180°; C3-C4-C5-O6 1°; C4-C5-C7-F8 -59°; O1-C2-C10-F11 -120°", "relative_energy_kj_per_mol": 3.8}
{"conformer": "4", "shape": "O1-C2-C3-C4 -6°; C2-C3-C4-C5 179°; C3-C4-C5-O6 -4°; C4-C5-C7-F8 54°; O1-C2-C10-F11 116°", "relative_energy_kj_per_mol": 3.9}

18
O=C(CCC(=O)C(F)F)C(F)F conformer 1, 0.0 kJ/mol
O 1.62 0.97 -0.34
C 0.51 1.39 -0.52
C -0.71 0.52 -0.70
C -0.39 -0.94 -0.46
C -0.06 -1.21 0.99
O -0.17 -0.40 1.87
C 0.39 -2.63 1.33
F -0.62 -3.49 1.05
F 1.44 -2.98 0.57
C 0.29 2.90 -0.62
F -0.67 3.28 0.26
F -0.16 3.19 -1.86
H -1.48 0.87 -0.02
H -1.08 0.67 -1.71
H -1.23 -1.58 -0.73
H 0.46 -1.27 -1.06
H 0.65 -2.72 2.38
H 1.20 3.45 -0.42

18
O=C(CCC(=O)C(F)F)C(F)F conformer 2, 3.5 kJ/mol
O 1.60 0.97 0.88
C 1.13 1.12 -0.22
C -0.35 1.03 -0.52
C -1.06 0.15 0.49
C -0.58 -1.27 0.39
O 0.26 -1.65 -0.39
C -1.22 -2.29 1.34
F -1.15 -1.84 2.61
F -2.53 -2.40 1.02
C 2.04 1.40 -1.42
F 3.22 1.88 -1.02
F 1.44 2.33 -2.22
H -0.49 0.65 -1.54
H -0.75 2.04 -0.51
H -0.87 0.50 1.51
H -2.14 0.16 0.35
H -0.75 -3.26 1.26
H 2.20 0.49 -2.01

18
O=C(CCC(=O)C(F)F)C(F)F conformer 3, 3.8 kJ/mol
O 0.60 -1.45 1.93
C 0.18 -0.32 1.88
C -0.14 0.42 0.61
C 0.14 -0.42 -0.61
C -0.18 0.32 -1.88
O -0.60 1.45 -1.94
C 0.05 -0.45 -3.19
F 1.36 -0.81 -3.27
F -0.69 -1.58 -3.18
C -0.06 0.44 3.19
F -1.36 0.79 3.27
F 0.68 1.58 3.19
H -1.18 0.74 0.65
H 0.44 1.35 0.60
H -0.43 -1.35 -0.60
H 1.19 -0.72 -0.65
H -0.21 0.16 -4.06
H 0.21 -0.16 4.05

18
O=C(CCC(=O)C(F)F)C(F)F conformer 4, 3.9 kJ/mol
O -0.20 1.51 -1.98
C -0.58 0.38 -1.79
C -0.45 -0.36 -0.49
C 0.35 0.42 0.53
C 0.46 -0.32 1.83
O -0.09 -1.36 2.08
C 1.34 0.32 2.91
F 0.94 1.60 3.12
F 2.62 0.36 2.46
C -1.24 -0.38 -2.95
F -0.46 -1.45 -3.27
F -2.44 -0.86 -2.55
H -0.00 -1.34 -0.69
H -1.45 -0.58 -0.13
H 1.36 0.63 0.17
H -0.10 1.39 0.72
H 1.30 -0.23 3.84
H -1.36 0.25 -3.82